## Computed electron affinities of radicals (gas phase, 298.15 K, from a machine-learned potential, ±2 kJ/mol)

radical: anion | electron affinity (kJ/mol)
[NH]Cc1c[nH]c(Br)n1: [NH-]Cc1c[nH]c(Br)n1 | 97
[NH]c1c[nH]c(C(N)=O)n1: [NH-]c1c[nH]c(C(N)=O)n1 | 141
NC(=O)c1nc(C[O])c[nH]1: NC(=O)c1nc(C[O-])c[nH]1 | 210
NC(=O)C1=NC(N)=C[N]1: NC(=O)c1nc(N)c[n-]1 | 240
NC(=O)C1=NC(C2CC2)=C[N]1: NC(=O)c1nc(C2CC2)c[n-]1 | 279
NCC1=C[N]C(Br)=N1: NCc1c[n-]c(Br)n1 | 289
[NH]C(=O)c1nc(N)c[nH]1: [NH-]C(=O)c1nc(N)c[nH]1 | 300
NC(=O)C1=NC(Cc2ccccc2)=C[N]1: NC(=O)c1nc(Cc2ccccc2)c[n-]1 | 304
[NH]C(=O)c1nc(Cc2ccccc2)c[nH]1: [NH-]C(=O)c1nc(Cc2ccccc2)c[nH]1 | 308
[NH]C(=O)c1nc(C2CC2)c[nH]1: [NH-]C(=O)c1nc(C2CC2)c[nH]1 | 312
NC(=O)C1=NC(F)=C[N]1: NC(=O)c1nc(F)c[n-]1 | 314
NC(=O)C1=NC(CO)=C[N]1: NC(=O)c1nc(CO)c[n-]1 | 323
[NH]C(=O)c1nc(F)c[nH]1: [NH-]C(=O)c1nc(F)c[nH]1 | 325
[NH]C(=O)c1nc(CO)c[nH]1: [NH-]C(=O)c1nc(CO)c[nH]1 | 327
[NH]C(=O)c1nc(C=O)c[nH]1: [NH-]C(=O)c1nc(C=O)c[nH]1 | 346
[NH]C(=O)c1nc([N+](=O)[O-])c[nH]1: [NH-]C(=O)c1nc([N+](=O)[O-])c[nH]1 | 362
NC(=O)C1=NC(C=O)=C[N]1: NC(=O)c1nc(C=O)c[n-]1 | 368
NC(=O)C1=NC([N+](=O)[O-])=C[N]1: NC(=O)c1nc([N+](=O)[O-])c[n-]1 | 408